Geometry and vibrations (computed, isolated molecules, Å, at the energy minimum)

C=C[C@@H]1CCC[C@@](CO)([C@H](C)CF)[C@@H](C(F)F)O1, C13H21F3O2:

39
C=C[C@@H]1CCC[C@@](CO)([C@H](C)CF)[C@@H](C(F)F)O1
C 1.288 2.313 3.393
H 2.359 -0.470 2.648
C -1.776 1.614 0.023
H -2.281 -2.739 -0.777
H 2.583 -1.759 0.702
C 0.314 0.931 -2.134
H -0.585 -2.859 -0.324
H 0.245 -2.180 -2.764
H -1.472 -2.591 -2.898
H 0.279 1.586 0.393
F -2.862 0.795 0.053
O -0.676 0.064 1.407
H -1.794 2.174 -0.906
H 0.934 1.737 -1.734
F -0.888 -0.945 -3.867
C 0.259 1.527 3.081
C -1.421 -2.166 -0.430
H 0.885 -1.987 1.065
H 1.503 -1.502 -1.359
F -1.921 2.484 1.060
C 1.622 -1.244 0.764
H 0.075 -0.577 3.117
C 1.332 -0.700 -0.639
H -1.137 0.922 -3.397
H 0.918 0.398 -2.872
C 1.718 -0.152 1.825
C 0.349 0.195 2.394
H 1.132 3.245 3.916
H 2.113 0.040 -0.847
H 2.308 2.051 3.152
C -1.099 -1.063 -1.443
H -0.749 1.828 3.342
H 2.190 0.733 1.389
C -0.026 -0.037 -0.975
C -0.491 0.822 0.230
H -2.021 -0.511 -1.632
H -1.649 -1.751 0.545
C -0.766 -1.778 -2.743
O -0.791 1.551 -2.760

Harmonic vibrations (cm^-1): 42, 49, 74, 82, 102, 128, 144, 174, 184, 193, 217, 240, 255, 261, 262, 265, 286, 331, 341, 361, 388, 404, 436, 465, 482, 498, 516, 530, 552, 590, 642, 678, 719, 760, 826, 859, 885, 916, 936, 945, 952, 962, 969, 980, 1015, 1024, 1029, 1046, 1068, 1084, 1094, 1095, 1108, 1116, 1143, 1146, 1174, 1182, 1192, 1204, 1232, 1254, 1276, 1289, 1316, 1324, 1328, 1337, 1350, 1374, 1387, 1390, 1395, 1407, 1408, 1414, 1415, 1420, 1430, 1437, 1444, 1458, 1483, 1493, 1505, 1508, 1509, 1517, 1524, 1690, 3002, 3008, 3030, 3030, 3036, 3038, 3045, 3065, 3076, 3078, 3081, 3085, 3099, 3106, 3127, 3153, 3165, 3175, 3176, 3241, 3832
Zero-point energy: 877 kJ/mol
Entropy at 298.15 K (vibrations below 60 cm^-1 counted as 60): 565.8 J/(mol K)
Rotational constants (GHz): 0.623, 0.327, 0.277

C=C[C@@H]1CCC[C@](F)(/C=N/O)C1, C9H14FNO:

26
C=C[C@@H]1CCC[C@](F)(/C=N/O)C1
H -0.946 -1.162 0.141
H 2.257 -0.228 -1.621
H -2.995 0.415 0.454
C 0.667 1.249 -1.510
H -3.724 1.857 2.267
N 1.810 -2.786 -0.544
H 1.811 -2.247 1.444
C 1.624 -1.967 0.410
O 2.254 -4.019 -0.057
H 0.716 1.512 -2.567
C -0.864 0.971 0.473
H 0.652 -0.874 -1.917
H 1.299 1.960 -0.974
F 1.921 0.269 0.902
C -0.765 1.365 -1.003
C -2.689 1.837 1.957
H -0.327 -0.711 1.729
H -1.418 0.707 -1.588
C 1.214 -0.160 -1.313
H 2.376 -4.530 -0.860
H -1.998 2.482 2.483
C -2.276 1.051 0.964
H -1.138 2.381 -1.134
C -0.313 -0.444 0.671
C 1.105 -0.589 0.137
H -0.253 1.662 1.059

Harmonic vibrations (cm^-1): 50, 69, 105, 123, 155, 196, 248, 264, 310, 333, 346, 382, 398, 414, 480, 492, 514, 527, 674, 706, 773, 828, 863, 895, 923, 938, 946, 959, 975, 991, 1015, 1020, 1069, 1098, 1108, 1124, 1176, 1202, 1241, 1259, 1271, 1292, 1302, 1316, 1326, 1343, 1378, 1386, 1394, 1409, 1444, 1465, 1473, 1484, 1495, 1504, 1693, 1704, 3010, 3030, 3045, 3046, 3058, 3080, 3087, 3093, 3111, 3126, 3127, 3144, 3235, 3842
Zero-point energy: 580 kJ/mol
Entropy at 298.15 K (vibrations below 60 cm^-1 counted as 60): 451.5 J/(mol K)
Rotational constants (GHz): 1.638, 0.511, 0.458

C=C[C@@H]1CCC[C@@H](S(C)(=O)=O)[C@@H]1C(N)=O, C10H17NO3S:

32
C=C[C@@H]1CCC[C@@H](S(C)(=O)=O)[C@@H]1C(N)=O
C 0.138 -0.984 -2.081
H -1.687 -2.724 -0.956
H -0.422 1.227 -0.440
O -0.916 2.409 2.433
H -1.722 -1.666 -2.841
C 0.943 3.194 0.823
C -0.368 0.683 0.506
C -0.791 -1.148 -3.022
H -2.432 1.032 1.014
C 0.599 -0.493 0.376
C -1.305 -1.999 -0.238
H 1.737 2.806 0.194
H -2.472 -0.362 -1.016
H 2.809 -1.333 1.412
C -2.285 -0.846 -0.057
O 2.244 0.853 -0.742
O 1.264 1.227 2.501
H 0.162 3.671 0.237
N 2.995 -0.832 0.563
H 1.325 3.884 1.573
C -1.752 0.188 0.929
H -3.242 -1.224 0.304
C 0.079 -1.516 -0.670
H -1.675 -0.254 1.926
H -1.200 -2.529 0.713
C 2.011 -0.061 0.031
H 3.935 -0.499 0.430
H 1.044 -0.448 -2.341
S 0.223 1.873 1.743
H 0.771 -2.363 -0.627
H -0.633 -0.762 -4.019
H 0.622 -1.005 1.341

Harmonic vibrations (cm^-1): 45, 54, 74, 102, 137, 154, 178, 194, 217, 229, 241, 268, 309, 321, 342, 363, 391, 432, 456, 468, 496, 522, 539, 555, 584, 657, 693, 741, 771, 786, 818, 872, 884, 894, 942, 946, 982, 985, 998, 1021, 1035, 1062, 1078, 1087, 1099, 1131, 1141, 1172, 1190, 1216, 1253, 1258, 1274, 1314, 1323, 1339, 1353, 1354, 1361, 1372, 1378, 1386, 1402, 1445, 1457, 1459, 1474, 1495, 1497, 1509, 1636, 1689, 1754, 3011, 3033, 3037, 3051, 3053, 3060, 3070, 3085, 3097, 3120, 3151, 3164, 3171, 3188, 3238, 3589, 3718
Zero-point energy: 709 kJ/mol
Entropy at 298.15 K (vibrations below 60 cm^-1 counted as 60): 514.1 J/(mol K)
Rotational constants (GHz): 0.769, 0.479, 0.375